**Isomers, calculated (gas phase, 298.15 K)**

C11H24N2O2S (±1.1 kJ/mol)

| isomer | enthalpy above the lowest of these (kJ/mol) |
| --- | --- |
| CN(C)[C@H]1CC[C@@](C(C)(C)C)(S(N)(=O)=O)C1 | 0.0 |
| CN(C)[C@H]1CC[C@](C(C)(C)C)(S(N)(=O)=O)C1 | 0.5 |

C7H11NO3 (±0.9 kJ/mol)

| isomer | enthalpy above the lowest of these (kJ/mol) |
| --- | --- |
| O=C(O)C/C(CC1CC1)=N\O | 0.0 |
| O=C(O)C/C(CC1CC1)=N/O | 1.9 |

C9H10BrN3O3 (±3 kJ/mol)

| isomer | enthalpy above the lowest of these (kJ/mol) |
| --- | --- |
| CNc1nc([C@](O)(Br)C=O)ncc1C(C)=O | 0.0 |
| N[C@H](Br)C(=O)NCc1ccc([N+](=O)[O-])cc1 | 207.4 |

C14H24F2NOP (±1.2 kJ/mol)

| isomer | enthalpy above the lowest of these (kJ/mol) |
| --- | --- |
| CP(C)[C@H]1C[C@]2(C(F)F)CNC[C@@]23OCCCC[C@@H]13 | 0.0 |
| CP(C)[C@H]1C[C@@]2(C(F)F)CNC[C@]23OCCCC[C@H]13 | 2.7 |
| CP(C)[C@H]1C[C@@]2(C(F)F)CNC[C@]23OCCCC[C@@H]13 | 26.2 |
| CP(C)[C@H]1C[C@]2(C(F)F)CNC[C@]23OCCCC[C@@H]13 | 163.1 |

C6H11NO4 (±0.9 kJ/mol)

| isomer | enthalpy above the lowest of these (kJ/mol) |
| --- | --- |
| COC(=O)C[C@](N)(O)[C@@H]1CO1 | 0.0 |
| COC(=O)C[C@](N)(O)[C@H]1CO1 | 3.5 |

C13H22ClNO4 (±1.2 kJ/mol)

| isomer | enthalpy above the lowest of these (kJ/mol) |
| --- | --- |
| COC(=O)CC[C@H]1CC[C@H]2CCC[C@@H](O)N[C@@]2(Cl)O1 | 0.0 |
| COC(=O)CC[C@H]1CC[C@H]2CCC[C@@H](O)N[C@]2(Cl)O1 | 10.7 |
| COC(=O)CC[C@H]1CC[C@H]2CCC[C@H](O)N[C@]2(Cl)O1 | 15.7 |
| COC(=O)CC[C@H]1CC[C@@H]2CCC[C@H](O)N[C@]2(Cl)O1 | 23.6 |

C10H8F3NO (±3 kJ/mol)

| isomer | enthalpy above the lowest of these (kJ/mol) |
| --- | --- |
| OCc1cccc2cc(C(F)(F)F)[nH]c12 | 0.0 |
| OCc1ccc2c(C(F)(F)F)c[nH]c2c1 | 2.6 |
| O=C1C[C@H](c2ccc(C(F)(F)F)cc2)N1 | 27.5 |
| O=C(Cc1ccccc1)/N=C/C(F)(F)F | 67.8 |
| O=C1N[C@H](C(F)F)[C@H]1c1ccc(F)cc1 | 73.6 |
| N#C[C@H](CC(F)(F)F)Oc1ccccc1 | 80.2 |
| NCC(=C=O)c1ccc(C(F)(F)F)cc1 | 92.1 |
| N#CCOCc1ccc(C(F)(F)F)cc1 | 92.9 |
| FC(F)(F)O/C=C/C=N/c1ccccc1 | 112.8 |
| FC(F)(F)c1ccc(C2=NOCC2)cc1 | 159.0 |
| Nc1ccc(CC#COC(F)(F)F)cc1 | 231.9 |
| Nc1ccc([C@H]2C=C2OC(F)(F)F)cc1 | 269.8 |

C12H15NO (±3 kJ/mol)

| isomer | enthalpy above the lowest of these (kJ/mol) |
| --- | --- |
| O=CN1CCC(c2ccccc2)CC1 | 0.0 |
| CC(=O)[C@H]1CCN(c2ccccc2)C1 | 57.4 |
| O=C[C@H]1CCC[C@@H](c2ccccc2)N1 | 57.4 |
| CC(C)COCc1ccc(C#N)cc1 | 87.1 |
| O=CC1CCN(c2ccccc2)CC1 | 94.9 |
| C=CCC(=N)OCCc1ccccc1 | 114.8 |
| C=CN1CCO[C@H](c2ccccc2)C1 | 144.0 |
| C=C[C@H]1CN(c2ccccc2)CCO1 | 159.8 |